Calculated reaction enthalpies from bond strengths (gas phase, 298.15 K, bond dissociation enthalpies in kcal/mol, ±0.5 kcal/mol)

Clc1ccc(C2COO2)cc1 + Cl → Clc1ccc(C2COO2)cc1Cl + [H][H]: ΔH 17.2 kcal/mol
  broken: C-H in Clc1ccc(C2COO2)cc1 114.6, Cl-H in Cl 103.0
  formed: C-Cl in Clc1ccc(C2COO2)cc1Cl 96.3, H-H in [H][H] 104.1